Effects of one substituent, calculated (isolated molecules, 298.15 K, from a machine-learned potential, ±2 kJ/mol):

Bond dissociation enthalpy:

| substituent | molecule | product | bond dissociation enthalpy (kJ/mol) |
| --- | --- | --- | --- |
| methylthio | CSC(O)CC(F)(F)F | CS[CH]CC(F)(F)F + [OH] | 368.4 |
| dimethylamino | CN(C)C(O)CC(F)(F)F | CN(C)[CH]CC(F)(F)F + [OH] | 380.3 |
| H | OCCC(F)(F)F | [OH] + [CH2]CC(F)(F)F | 395.2 |
| methylsulfonyl | CS(=O)(=O)C(O)CC(F)(F)F | CS(=O)(=O)[CH]CC(F)(F)F + [OH] | 400.3 |
| ethyl | CCC(O)CC(F)(F)F | CC[CH]CC(F)(F)F + [OH] | 400.8 |
| propargyl | C#CCC(O)CC(F)(F)F | C#CC[CH]CC(F)(F)F + [OH] | 404.3 |
| hydroxymethyl | OCC(O)CC(F)(F)F | OC[CH]CC(F)(F)F + [OH] | 406.3 |
| aminomethyl | NCC(O)CC(F)(F)F | NC[CH]CC(F)(F)F + [OH] | 408.5 |
| hydroxy | OC(O)CC(F)(F)F | [OH] + O[CH]CC(F)(F)F | 410.8 |

| substituent | molecule | product | bond dissociation enthalpy (kJ/mol) |
| --- | --- | --- | --- |
| acetamido | CC(=O)NCCCCCC(F)(F)F | CC(=O)NCC[CH]CCC(F)(F)F + [H] | 410.5 |
| methoxycarbonyl | COC(=O)CCCCCC(F)(F)F | COC(=O)CC[CH]CCC(F)(F)F + [H] | 412.1 |
| acetoxy | CC(=O)OCCCCCC(F)(F)F | CC(=O)OCC[CH]CCC(F)(F)F + [H] | 412.5 |
| acetyl | CC(=O)CCCCCC(F)(F)F | CC(=O)CC[CH]CCC(F)(F)F + [H] | 413.1 |
| benzyl | FC(F)(F)CCCCCCc1ccccc1 | FC(F)(F)CC[CH]CCCc1ccccc1 + [H] | 413.2 |
| dimethylamino | CN(C)CCCCCC(F)(F)F | CN(C)CC[CH]CCC(F)(F)F + [H] | 413.4 |
| carbamoyl | NC(=O)CCCCCC(F)(F)F | NC(=O)CC[CH]CCC(F)(F)F + [H] | 413.7 |
| trifluoromethyl | FC(F)(F)CCCCCC(F)(F)F | FC(F)(F)CC[CH]CCC(F)(F)F + [H] | 413.7 |
| ethyl | CCCCCCCC(F)(F)F | CCCC[CH]CCC(F)(F)F + [H] | 414.2 |
| aminomethyl | NCCCCCCC(F)(F)F | NCCC[CH]CCC(F)(F)F + [H] | 414.6 |
| methylthio | CSCCCCCC(F)(F)F | CSCC[CH]CCC(F)(F)F + [H] | 414.8 |
| cyclopropyl | FC(F)(F)CCCCCC1CC1 | FC(F)(F)CC[CH]CCC1CC1 + [H] | 414.9 |
| isopropyl | CC(C)CCCCCC(F)(F)F | CC(C)CC[CH]CCC(F)(F)F + [H] | 414.9 |
| methyl | CCCCCCC(F)(F)F | CCC[CH]CCC(F)(F)F + [H] | 415.0 |
| hydroxymethyl | OCCCCCCC(F)(F)F | OCCC[CH]CCC(F)(F)F + [H] | 415.0 |
| chloro | FC(F)(F)CCCCCCl | FC(F)(F)CC[CH]CCCl + [H] | 415.0 |
| amino | NCCCCCC(F)(F)F | NCC[CH]CCC(F)(F)F + [H] | 415.0 |
| H | CCCCCC(F)(F)F | CC[CH]CCC(F)(F)F + [H] | 415.1 |
| tert-butyl | CC(C)(C)CCCCCC(F)(F)F | CC(C)(C)CC[CH]CCC(F)(F)F + [H] | 415.1 |
| methylsulfonyl | CS(=O)(=O)CCCCCC(F)(F)F | CS(=O)(=O)CC[CH]CCC(F)(F)F + [H] | 415.5 |
| phenyl | FC(F)(F)CCCCCc1ccccc1 | FC(F)(F)CC[CH]CCc1ccccc1 + [H] | 415.6 |
| hydroxy | OCCCCCC(F)(F)F | OCC[CH]CCC(F)(F)F + [H] | 415.6 |
| mercapto | FC(F)(F)CCCCCS | FC(F)(F)CC[CH]CCS + [H] | 415.7 |
| methoxy | COCCCCCC(F)(F)F | COCC[CH]CCC(F)(F)F + [H] | 415.8 |
| formyl | O=CCCCCCC(F)(F)F | O=CCC[CH]CCC(F)(F)F + [H] | 416.0 |
| vinyl | C=CCCCCCC(F)(F)F | C=CCC[CH]CCC(F)(F)F + [H] | 416.0 |
| bromo | FC(F)(F)CCCCCBr | FC(F)(F)CC[CH]CCBr + [H] | 416.2 |
| carboxy | O=C(O)CCCCCC(F)(F)F | O=C(O)CC[CH]CCC(F)(F)F + [H] | 416.7 |
| fluoro | FCCCCCC(F)(F)F | FCC[CH]CCC(F)(F)F + [H] | 417.0 |
| nitro | O=[N+]([O-])CCCCCC(F)(F)F | O=[N+]([O-])CC[CH]CCC(F)(F)F + [H] | 417.4 |
| ethynyl | C#CCCCCCC(F)(F)F | C#CCC[CH]CCC(F)(F)F + [H] | 417.5 |
| cyano | N#CCCCCCC(F)(F)F | N#CCC[CH]CCC(F)(F)F + [H] | 418.3 |

Proton affinity:

| substituent | molecule | product | proton affinity (kJ/mol) |
| --- | --- | --- | --- |
| cyano | CC(=O)Oc1ccnc(C#N)c1 | CC(=O)Oc1cc[nH+]c(C#N)c1 | 891.5 |
| nitro | CC(=O)Oc1ccnc([N+](=O)[O-])c1 | CC(=O)Oc1cc[nH+]c([N+](=O)[O-])c1 | 892.4 |
| fluoro | CC(=O)Oc1ccnc(F)c1 | CC(=O)Oc1cc[nH+]c(F)c1 | 901.6 |
| trifluoromethyl | CC(=O)Oc1ccnc(C(F)(F)F)c1 | CC(=O)Oc1cc[nH+]c(C(F)(F)F)c1 | 904.3 |
| methylsulfonyl | CC(=O)Oc1ccnc(S(C)(=O)=O)c1 | CC(=O)Oc1cc[nH+]c(S(C)(=O)=O)c1 | 917.3 |
| chloro | CC(=O)Oc1ccnc(Cl)c1 | CC(=O)Oc1cc[nH+]c(Cl)c1 | 919.1 |
| bromo | CC(=O)Oc1ccnc(Br)c1 | CC(=O)Oc1cc[nH+]c(Br)c1 | 922.4 |
| formyl | CC(=O)Oc1ccnc(C=O)c1 | CC(=O)Oc1cc[nH+]c(C=O)c1 | 927.3 |
| carboxy | CC(=O)Oc1ccnc(C(=O)O)c1 | CC(=O)Oc1cc[nH+]c(C(=O)O)c1 | 927.9 |
| hydroxy | CC(=O)Oc1ccnc(O)c1 | CC(=O)Oc1cc[nH+]c(O)c1 | 929.6 |
| mercapto | CC(=O)Oc1ccnc(S)c1 | CC(=O)Oc1cc[nH+]c(S)c1 | 932.7 |
| carbamoyl | CC(=O)Oc1ccnc(C(N)=O)c1 | CC(=O)Oc1cc[nH+]c(C(N)=O)c1 | 934.8 |
| acetyl | CC(=O)Oc1ccnc(C(C)=O)c1 | CC(=O)Oc1cc[nH+]c(C(C)=O)c1 | 943.9 |
| H | CC(=O)Oc1ccncc1 | CC(=O)Oc1cc[nH+]cc1 | 944.7 |
| ethynyl | C#Cc1cc(OC(C)=O)ccn1 | C#Cc1cc(OC(C)=O)cc[nH+]1 | 945.7 |
| methylthio | CSc1cc(OC(C)=O)ccn1 | CSc1cc(OC(C)=O)cc[nH+]1 | 946.4 |
| methoxy | COc1cc(OC(C)=O)ccn1 | COc1cc(OC(C)=O)cc[nH+]1 | 949.1 |
| acetoxy | CC(=O)Oc1ccnc(OC(C)=O)c1 | CC(=O)Oc1cc[nH+]c(OC(C)=O)c1 | 953.9 |
| vinyl | C=Cc1cc(OC(C)=O)ccn1 | C=Cc1cc(OC(C)=O)cc[nH+]1 | 954.0 |
| methoxycarbonyl | COC(=O)c1cc(OC(C)=O)ccn1 | COC(=O)c1cc(OC(C)=O)cc[nH+]1 | 956.9 |
| amino | CC(=O)Oc1ccnc(N)c1 | CC(=O)Oc1cc[nH+]c(N)c1 | 959.8 |
| ethyl | CCc1cc(OC(C)=O)ccn1 | CCc1cc(OC(C)=O)cc[nH+]1 | 963.4 |
| hydroxymethyl | CC(=O)Oc1ccnc(CO)c1 | CC(=O)Oc1cc[nH+]c(CO)c1 | 964.3 |
| cyclopropyl | CC(=O)Oc1ccnc(C2CC2)c1 | CC(=O)Oc1cc[nH+]c(C2CC2)c1 | 964.6 |
| isopropyl | CC(=O)Oc1ccnc(C(C)C)c1 | CC(=O)Oc1cc[nH+]c(C(C)C)c1 | 965.9 |
| phenyl | CC(=O)Oc1ccnc(-c2ccccc2)c1 | CC(=O)Oc1cc[nH+]c(-c2ccccc2)c1 | 968.1 |
| tert-butyl | CC(=O)Oc1ccnc(C(C)(C)C)c1 | CC(=O)Oc1cc[nH+]c(C(C)(C)C)c1 | 969.0 |
| acetamido | CC(=O)Nc1cc(OC(C)=O)ccn1 | CC(=O)Nc1cc(OC(C)=O)cc[nH+]1 | 971.1 |
| benzyl | CC(=O)Oc1ccnc(Cc2ccccc2)c1 | CC(=O)Oc1cc[nH+]c(Cc2ccccc2)c1 | 980.5 |
| dimethylamino | CC(=O)Oc1ccnc(N(C)C)c1 | CC(=O)Oc1cc[nH+]c(N(C)C)c1 | 984.0 |
| aminomethyl | CC(=O)Oc1ccnc(CN)c1 | CC(=O)Oc1cc[nH+]c(CN)c1 | 989.4 |